## Computed enthalpies of isomers (gas phase, 298.15 K)

### C9H9N3 (±0.5 kcal/mol)

{"isomer": "c1cc2n[nH]cc2c2c1NCC2", "enthalpy_above_the_lowest_of_these_kcal_per_mol": 10.7}
{"isomer": "NCc1ccc2nccnc2c1", "enthalpy_above_the_lowest_of_these_kcal_per_mol": 0.0}

### C7H7F3O3 (±0.2 kcal/mol)

{"isomer": "C=C[C@@H](O)/C=C\\C(=O)OC(F)(F)F", "enthalpy_above_the_lowest_of_these_kcal_per_mol": 1.6}
{"isomer": "C=C[C@@H](O)/C=C/C(=O)OC(F)(F)F", "enthalpy_above_the_lowest_of_these_kcal_per_mol": 0.0}